Computed positions (Å), relaxed molecules. Atoms in no particular order

atom	x (Å)	y (Å)	z (Å)
C1	2.170	1.789	-1.047
H2	-0.162	1.023	-2.185
H3	2.918	2.089	-0.322
O4	1.079	0.864	0.843
H5	1.749	2.671	-1.531
O6	-1.068	-0.084	2.104
O7	-0.540	-1.387	0.070
C8	0.000	0.513	-1.246
P9	-1.569	-1.317	1.309
H10	2.622	1.178	-1.828
C11	-0.745	-0.570	-1.002
C12	1.072	1.024	-0.369
H13	-1.523	-0.899	-1.680
O14	-2.967	-1.340	0.917
O15	-1.090	-2.556	2.154
H16	-0.230	0.286	1.738
H17	-1.714	-3.282	2.073

Bonds of each atom but hydrogen, with their lengths:
C1: H3 1.084, H5 1.091, H10 1.090, C12 1.500
O4: C12 1.223
O6: P9 1.550, H16 0.986
O7: P9 1.612, C11 1.363
C8: H2 1.081, C11 1.337, C12 1.476
P9: O6 1.550, O7 1.612, O14 1.452, O15 1.574
C11: O7 1.363, C8 1.337, H13 1.083
C12: C1 1.500, O4 1.223, C8 1.476
O14: P9 1.452
O15: P9 1.574, H17 0.961

Double bonds: O4=C12, C8=C11, P9=O14

SMILES: CC(=O)/C=C\OP(=O)(O)O

Atoms in the order of the SMILES: C1, C12, O4, C8, C11, O7, P9, O14, O15, O6


atom	x (Å)	y (Å)	z (Å)
C1	2.983	-0.666	-1.027
C2	-1.057	1.255	0.637
H3	-2.812	-2.126	0.970
H4	-0.452	-2.106	0.145
H5	-0.778	-1.242	1.645
C6	-0.494	0.033	-0.060
C7	-0.722	2.535	-0.068
O8	-0.089	2.595	-1.096
H9	3.261	-1.218	-1.916
H10	-1.096	3.457	0.410
H11	-2.143	1.174	0.720
O12	1.552	-0.621	-1.032
H13	-0.667	1.327	1.656
N14	-2.447	-1.365	0.414
C15	-1.000	-1.265	0.578
H16	3.344	-1.168	-0.132
H17	-2.674	-1.574	-0.550
H18	3.388	0.342	-1.058
O19	1.665	0.549	0.880
H20	-0.779	0.039	-1.113
C21	1.015	0.046	-0.002

Bonds of each atom but hydrogen, with their lengths:
C1: H9 1.083, O12 1.432, H16 1.088, H18 1.087
C2: C6 1.515, C7 1.499, H11 1.092, H13 1.093
C6: C2 1.515, C15 1.532, H20 1.091, C21 1.510
C7: C2 1.499, O8 1.209, H10 1.104
O8: C7 1.209
O12: C1 1.432, C21 1.339
N14: H3 1.011, C15 1.460, H17 1.012
C15: H4 1.093, H5 1.090, C6 1.532, N14 1.460
O19: C21 1.206
C21: C6 1.510, O12 1.339, O19 1.206

Double bonds: C7=O8, O19=C21

SMILES: COC(=O)[C@@H](CN)CC=O

Atoms in the order of the SMILES: C1, O12, C21, O19, C6, C15, N14, C2, C7, O8


atom	x (Å)	y (Å)	z (Å)
N1	-0.518	1.399	0.978
C2	0.621	0.616	1.137
H3	-3.066	-1.695	-0.991
C4	-2.211	0.018	-0.113
C5	3.717	-2.814	0.487
H6	-0.914	3.708	-1.160
H7	3.703	-2.937	1.567
O8	2.079	-1.168	0.797
C9	-2.192	2.467	-0.375
O10	-1.431	3.665	-0.353
O11	1.798	-2.574	-0.943
C12	0.919	-0.484	0.442
H13	4.536	-2.142	0.238
H14	1.288	0.936	1.926
C15	2.431	-2.208	0.011
H16	-2.881	2.538	0.465
H17	0.338	-0.931	-0.345
H18	-2.775	2.381	-1.294
H19	-1.834	-0.785	-2.025
C20	-1.323	1.224	-0.214
H21	3.868	-3.766	-0.007
C22	-2.384	-0.864	-1.095
H23	-0.336	2.376	1.150
H24	-2.749	-0.084	0.823
H25	-0.684	1.120	-1.106

Bonds of each atom but hydrogen, with their lengths:
N1: C2 1.391, C20 1.449, H23 1.009
C2: N1 1.391, C12 1.335, H14 1.082
C4: C20 1.501, C22 1.331, H24 1.084
C5: H7 1.087, H13 1.088, C15 1.499, H21 1.083
O8: C12 1.393, C15 1.350
C9: O10 1.419, H16 1.089, H18 1.092, C20 1.525
O10: H6 0.959, C9 1.419
O11: C15 1.202
C12: C2 1.335, O8 1.393, H17 1.076
C15: C5 1.499, O8 1.350, O11 1.202
C20: N1 1.449, C4 1.501, C9 1.525, H25 1.102
C22: H3 1.080, C4 1.331, H19 1.083

Double bonds: C2=C12, C4=C22, O11=C15

SMILES: C=C[C@@H](CO)N/C=C/OC(C)=O

Atoms in the order of the SMILES: C22, C4, C20, C9, O10, N1, C2, C12, O8, C15, C5, O11


atom	x (Å)	y (Å)	z (Å)
F1	-4.587	0.101	-1.960
C2	2.990	0.021	-1.388
C3	3.420	0.669	1.196
C4	-1.963	0.523	-1.007
C5	-0.885	0.855	-0.198
F6	-4.682	-1.866	-1.086
C7	-2.405	-1.415	0.363
H8	4.316	0.048	1.150
H9	-0.292	1.728	-0.428
S10	3.232	1.505	-0.413
H11	-1.098	-1.695	2.028
H12	2.739	0.348	-2.392
H13	3.915	-0.553	-1.399
O14	1.905	2.174	-0.324
H15	-2.223	1.146	-1.851
H16	-3.000	-2.291	0.582
C17	-0.548	0.059	0.907
H18	0.589	-0.344	3.282
O19	2.314	-0.110	1.501
H20	3.570	1.485	1.907
C21	-1.327	-1.072	1.173
C22	-2.718	-0.613	-0.724
H23	2.173	-0.552	-0.956
Si24	0.855	0.446	2.064
C25	-3.856	-0.971	-1.634
F26	-3.414	-1.499	-2.786
H27	0.979	1.876	2.390

Bonds of each atom but hydrogen, with their lengths:
F1: C25 1.338
C2: S10 1.792, H12 1.085, H13 1.089, H23 1.087
C3: H8 1.091, S10 1.823, O19 1.387, H20 1.093
C4: C5 1.388, H15 1.081, C22 1.393
C5: C4 1.388, H9 1.080, C17 1.403
F6: C25 1.336
C7: H16 1.081, C21 1.391, C22 1.387
S10: C2 1.792, C3 1.823, O14 1.489
O14: S10 1.489
C17: C5 1.403, C21 1.399, Si24 1.859
O19: C3 1.387, Si24 1.660
C21: C7 1.391, H11 1.082, C17 1.399
C22: C4 1.393, C7 1.387, C25 1.500
Si24: C17 1.859, H18 1.476, O19 1.660, H27 1.472
C25: F1 1.338, F6 1.336, C22 1.500, F26 1.342
F26: C25 1.342

Double bond: S10=O14
Aromatic bonds: C4:C5, C4:C22, C5:C17, C7:C21, C7:C22, C17:C21

SMILES: C[S@@](=O)CO[SiH2]c1ccc(C(F)(F)F)cc1

Atoms in the order of the SMILES: C2, S10, O14, C3, O19, Si24, C17, C5, C4, C22, C25, F1, F26, F6, C7, C21


atom	x (Å)	y (Å)	z (Å)
C1	-1.452	-0.229	-1.253
H2	-3.552	1.262	-0.255
C3	1.973	-0.398	1.024
C4	1.033	-0.450	-1.309
H5	2.124	-1.012	1.915
O6	0.325	0.819	2.375
H7	-0.299	-2.137	1.411
C8	1.114	-1.173	0.005
C9	-1.395	-1.103	-0.039
C10	-0.255	-1.511	0.526
H11	-0.067	0.469	-2.832
Si12	-2.197	1.451	-0.811
H13	-0.388	0.363	1.923
H14	-2.139	-0.668	-1.987
H15	1.641	-2.119	-0.165
C16	-0.103	-0.041	-1.876
H17	-1.341	2.107	0.195
H18	1.097	1.523	0.581
H19	2.956	-0.230	0.576
H20	-2.280	2.293	-2.022
H21	2.167	1.512	1.981
C22	1.401	0.942	1.458
H23	-2.341	-1.407	0.395
H24	1.973	-0.263	-1.816

Bonds of each atom but hydrogen, with their lengths:
C1: C9 1.497, Si12 1.890, H14 1.097, C16 1.498
C3: H5 1.093, C8 1.542, H19 1.093, C22 1.520
C4: C8 1.502, C16 1.334, H24 1.084
O6: H13 0.959, C22 1.419
C8: C3 1.542, C4 1.502, C10 1.503, H15 1.096
C9: C1 1.497, C10 1.336, H23 1.084
C10: H7 1.085, C8 1.503, C9 1.336
Si12: C1 1.890, H2 1.477, H17 1.475, H20 1.477
C16: C1 1.498, C4 1.334, H11 1.084
C22: C3 1.520, O6 1.419, H18 1.095, H21 1.089

Double bonds: C4=C16, C9=C10

SMILES: OCC[C@H]1C=C[C@@H]([SiH3])C=C1

Atoms in the order of the SMILES: O6, C22, C3, C8, C10, C9, C1, Si12, C16, C4


atom	x (Å)	y (Å)	z (Å)
H1	3.099	1.163	0.684
F2	0.149	3.218	0.653
C3	2.390	-0.664	-0.206
C4	0.964	0.997	0.793
H5	-1.128	0.549	0.796
H6	-1.005	-2.881	-0.653
H7	1.723	2.729	1.803
C8	1.280	-1.426	-0.531
H9	1.406	-2.370	-1.044
H10	3.379	-1.015	-0.467
H11	-2.113	0.647	-1.040
H12	-3.588	0.112	-1.615
C13	-0.017	-0.990	-0.216
C14	-2.385	-1.370	-0.951
C15	-1.165	-1.814	-0.597
N16	-2.832	-0.058	-0.975
C17	-0.149	0.219	0.472
C18	2.235	0.558	0.444
H19	-3.140	-2.095	-1.225
C20	0.770	2.300	1.500
H21	0.125	2.191	2.371

Bonds of each atom but hydrogen, with their lengths:
F2: C20 1.395
C3: C8 1.385, H10 1.081, C18 1.393
C4: C17 1.395, C18 1.389, C20 1.495
C8: C3 1.385, H9 1.082, C13 1.404
C13: C8 1.404, C15 1.464, C17 1.397
C14: C15 1.346, N16 1.386, H19 1.082
C15: H6 1.080, C13 1.464, C14 1.346
N16: H11 1.009, H12 1.005, C14 1.386
C17: C4 1.395, H5 1.083, C13 1.397
C18: H1 1.082, C3 1.393, C4 1.389
C20: F2 1.395, C4 1.495, H7 1.088, H21 1.089

Double bond: C14=C15
Aromatic bonds: C3:C8, C3:C18, C4:C17, C4:C18, C8:C13, C13:C17

SMILES: N/C=C\c1cccc(CF)c1

Atoms in the order of the SMILES: N16, C14, C15, C13, C8, C3, C18, C4, C20, F2, C17